Conformers of O=CN(C(=O)Nc1cnccn1)c1cnc2ccccc2n1, computed (gas phase, atoms numbered as in the SMILES, hydrogens last, ±0.4 kJ/mol):

conformer: shape | energy above the lowest (kJ/mol)
- 1: O1-C2-N3-C4 -3°; C2-N3-C4-O5 -174°; N3-C4-N6-C7 -180°; C4-N6-C7-C8 -1°; C2-N3-C13-C14 -133°; hydrogen bond N6-H···O1 1.83 Å | 0.00
- 2: O1-C2-N3-C4 177°; C2-N3-C4-O5 20°; N3-C4-N6-C7 -177°; C4-N6-C7-C8 6°; C2-N3-C13-C14 -46°; hydrogen bond N6-H···N22 1.90 Å | 4.07
- 3: O1-C2-N3-C4 -3°; C2-N3-C4-O5 -168°; N3-C4-N6-C7 -180°; C4-N6-C7-C8 147°; C2-N3-C13-C14 -136°; hydrogen bond N6-H···O1 1.79 Å | 20.16
- 4: O1-C2-N3-C4 -179°; C2-N3-C4-O5 140°; N3-C4-N6-C7 175°; C4-N6-C7-C8 -10°; C2-N3-C13-C14 -49° | 30.52